## Computed geometry (isolated molecules, Å, at the energy minimum)

45
C15H26N2O2
N 1.386 -0.893 2.554
C 0.584 0.503 -2.502
H 3.088 0.200 2.002
H 0.557 3.021 -1.620
H 0.003 2.759 0.029
H -0.861 -1.857 2.099
C 2.788 -0.538 2.743
C -0.192 1.038 -1.291
O -1.809 2.526 -2.268
H -2.918 1.233 3.172
O -2.668 1.368 0.504
H 1.870 0.082 0.217
C -2.002 1.669 2.778
C 0.524 2.299 -0.808
H 1.547 2.075 -0.504
H -2.339 0.644 -1.845
H -0.154 2.015 -3.952
C 1.130 -1.632 1.310
C -0.053 -0.183 -3.683
H 1.091 -1.473 3.329
H -1.168 1.416 3.431
H 0.465 -1.022 -4.124
H 1.385 -1.271 -0.782
H 1.940 -2.354 1.137
H -0.142 -3.072 -0.596
H -2.131 2.748 2.757
C -0.269 -0.058 -0.164
H -0.011 0.392 1.889
H 3.461 -1.399 2.656
H -2.242 -0.926 -0.191
C 1.109 -0.689 0.095
C -0.188 -2.405 1.436
H 1.465 1.288 -4.374
C -1.245 -1.206 -0.529
H 1.571 0.142 -2.246
H -1.720 -3.202 0.141
N -0.649 0.549 1.117
C -1.579 1.433 -1.809
H 2.916 -0.090 3.725
H -0.001 -3.378 1.895
C 0.535 1.192 -3.836
H -1.131 -0.256 -3.713
C -0.841 -2.561 0.071
H -1.289 -1.308 -1.612
C -1.812 1.182 1.361

Structure: CN[C@H]1CCC[C@](NC(C)=O)([C@](C)(C=O)C2CC2)C1

45
C15H26N2O2
H 2.886 -2.813 0.136
H -0.270 0.577 3.624
H -1.318 1.262 -2.807
C 0.462 1.000 -0.170
C 2.979 2.615 -0.806
C 2.130 -3.325 0.728
H -2.425 2.403 -1.927
H 1.682 1.995 2.893
C -2.319 0.366 -1.039
C -2.101 -1.977 -0.274
H -0.307 1.772 -0.246
H -1.445 -2.775 0.067
C -2.157 1.379 -2.136
H -1.289 -0.984 2.033
N 0.838 -1.334 0.306
H 1.771 -4.189 0.170
H 1.478 -1.277 -0.468
H -2.737 -2.355 -1.075
C -0.704 -1.176 -2.096
H -2.748 -1.698 0.555
H 3.448 3.574 -1.017
C 1.526 1.493 0.817
H 2.426 2.303 -1.700
H -2.771 0.739 -0.130
H -1.434 -1.631 -2.790
C -3.257 0.355 -2.218
C 0.219 0.406 2.665
H -4.269 0.684 -2.043
H -3.167 -0.423 -2.961
C -0.219 -0.313 0.266
H 0.894 0.874 -1.163
H 3.773 1.889 -0.633
C -0.820 -0.081 1.661
H 2.569 -3.685 1.654
O 0.165 -2.771 1.958
H 0.175 2.493 2.135
N 2.178 2.729 0.403
H 0.959 -0.379 2.829
H 2.316 0.739 0.894
C -1.313 -0.753 -0.768
H -1.587 0.691 1.558
C 0.908 1.680 2.193
H 1.479 3.454 0.288
C 0.942 -2.452 1.071
O 0.453 -1.083 -2.437

Structure: CN[C@H]1CCC[C@@](NC(C)=O)([C@](C)(C=O)C2CC2)C1

44
C14H26N2O2
H 2.367 2.027 -0.261
H 2.919 -1.866 -0.366
C -1.146 -0.619 -1.151
H -0.677 -3.894 -1.637
H -3.204 -1.897 -2.195
H 0.084 -2.673 0.202
C 0.789 -2.045 -0.359
H 1.911 -0.049 -1.565
C -2.230 2.423 1.997
H 0.613 1.110 -1.599
O -1.431 0.043 -2.118
H 3.057 -1.384 2.193
H 0.391 3.464 -0.019
H -0.796 -2.503 -2.726
H 1.254 2.149 1.900
N 0.790 1.706 1.116
C -1.054 3.239 1.551
C 2.134 -2.034 0.378
C 1.145 0.421 -0.946
O -2.032 -1.437 -0.547
H -0.743 2.136 -0.227
H -3.906 -2.173 -0.577
H 1.780 -3.279 -1.612
C 1.807 1.197 0.198
H 3.141 0.952 1.846
H 3.688 0.192 0.368
H -0.580 3.856 2.304
C 2.805 0.357 0.991
C 2.311 -1.002 1.494
C -3.308 -1.504 -1.186
H -2.350 1.453 1.536
H 0.240 -3.846 -3.157
C -0.136 2.658 0.516
C 0.176 -0.636 -0.425
H -0.089 -0.370 0.603
H -2.715 3.487 0.107
H -2.877 4.515 1.601
H -3.763 -0.519 -1.237
C -2.442 3.642 1.140
C -0.113 -3.247 -2.320
N 1.031 -2.604 -1.688
H 2.296 -3.038 0.776
H 1.390 -0.881 2.068
H -2.528 2.475 3.033

Structure: CN[C@H]1CCC[C@H](NCC2CC2)C[C@H]1C(=O)OC

44
C14H26N2O2
H 0.685 -3.245 -1.640
H -1.375 -1.075 2.205
C -0.444 -1.595 -2.040
O 0.902 0.382 -3.614
H -2.021 -2.929 -1.516
H 1.356 3.202 3.277
H 0.334 4.700 3.448
C 3.401 0.923 -3.103
C -0.201 -3.586 -3.442
C -1.272 -2.141 0.351
C 0.433 3.641 3.628
H 1.184 -1.056 -0.754
H 0.482 -4.402 -3.668
C -0.693 1.407 2.989
H 0.393 1.472 -0.700
H -1.162 -4.020 -3.140
C -0.802 2.785 3.572
O 2.575 0.288 -2.123
H 2.993 1.894 -3.373
H 0.596 -0.118 1.213
H -0.148 2.217 1.233
C 0.483 -0.552 -1.423
H 0.248 0.947 3.335
H 0.375 2.276 5.379
H -1.731 3.295 3.358
H -1.946 -2.874 0.797
H -0.362 -3.019 -4.359
N 0.406 -2.711 -2.454
H 4.374 1.031 -2.638
C -0.216 0.566 -0.635
C -0.382 0.242 0.848
H -0.264 -2.552 0.474
H -0.850 -1.166 -2.958
H -1.182 0.810 -1.082
C -1.615 -1.992 -1.133
C -0.159 3.079 4.893
C 1.311 0.065 -2.526
H -2.418 -1.258 -1.230
H 3.467 0.306 -3.995
H -0.662 3.760 5.562
H -1.508 0.785 3.361
C -1.415 -0.842 1.140
H -2.405 -0.416 0.948
N -0.765 1.473 1.535

Structure: CN[C@H]1CCC[C@H](NCC2CC2)C[C@@H]1C(=O)OC

44
C14H26N2O2
H -3.202 0.586 2.447
H 2.594 0.541 0.577
H -2.152 -0.534 -0.884
H -3.328 -5.021 0.112
H -3.091 -3.249 1.881
C -2.139 0.382 2.379
H 3.198 -0.417 -1.669
H -0.452 -0.480 -2.641
H 2.128 0.724 -2.439
H 3.539 1.575 -0.483
H 1.658 2.943 -1.011
H 0.044 1.748 -2.244
H -1.509 1.452 -1.505
H 1.876 2.457 1.836
H -0.421 -2.870 -0.696
C -0.262 -0.268 -1.575
C 1.557 2.268 -0.152
C -1.348 -2.385 -1.009
H -1.641 0.622 3.314
C -0.330 1.126 1.117
H 2.992 4.548 0.117
H -3.471 -2.617 -0.506
C 2.292 0.169 -1.510
C -2.275 -3.380 1.186
H 1.298 -1.718 -1.801
H -1.466 -2.588 -2.086
H -1.961 -0.661 2.126
C -2.416 -4.445 0.131
H -1.528 -4.988 -0.156
C 3.065 3.854 0.955
C 2.555 1.123 -0.346
O -1.653 1.215 1.323
H 3.171 4.444 1.864
N -1.242 -0.957 -0.737
H -0.454 2.854 -0.029
C 1.138 -0.796 -1.241
N 1.841 3.075 1.034
O 0.416 0.528 1.854
C 0.069 1.900 -0.118
H 1.151 -1.063 -0.181
H 3.980 3.264 0.827
C -2.488 -2.994 -0.248
H -1.292 -3.203 1.596
C -0.442 1.239 -1.408

Structure: CN[C@H]1CCC[C@@H](NCC2CC2)C[C@H]1C(=O)OC

44
C14H26N2O2
C -0.067 0.660 -0.162
H -5.721 -1.482 1.830
H -5.000 0.816 2.564
H 3.151 0.410 -1.365
H 0.772 -3.347 -2.749
N -1.263 -0.212 1.846
H -2.533 -0.645 0.169
H 2.731 3.147 -3.628
H 3.624 1.642 -3.319
H 3.207 0.432 2.298
O 0.003 -1.642 -1.845
H -1.573 0.740 2.015
H 0.184 -1.238 0.822
C 1.164 -1.110 -1.418
C 2.679 2.172 -3.148
H 1.085 -0.466 2.911
C 2.706 1.411 0.464
C -3.605 -0.826 1.989
C -0.000 -0.197 1.111
H -1.032 0.487 -0.636
O 2.154 -1.771 -1.229
C -4.485 0.365 1.730
H 3.047 2.962 -1.325
H -0.029 1.720 0.103
H 1.889 1.606 -3.642
H -4.893 -1.222 0.230
H 0.849 1.213 2.471
C 2.370 1.082 -0.987
N 2.363 2.341 -1.737
C -4.918 -1.007 1.289
C 1.104 0.226 2.069
H -4.168 1.056 0.961
C 1.020 0.381 -1.215
H -3.546 -1.166 3.014
H -2.025 -2.007 1.160
C -2.333 -0.959 1.205
H 3.751 1.729 0.477
H 0.261 -3.549 -1.066
H 2.116 2.281 0.769
H 0.629 0.760 -2.161
C 0.027 -3.063 -2.011
C 2.507 0.282 1.475
H -0.968 -3.335 -2.344
H 2.767 -0.676 1.019

Structure: CN[C@H]1CCC[C@@H](NCC2CC2)C[C@@H]1C(=O)OC